**Enthalpies of homolysis, calculated (gas phase, 298.15 K, machine-learned potential, ±0.5 kcal/mol)**

NCCC#CCc1ccccc1:

bond: radicals formed | enthalpy of homolysis (kcal/mol)
- C-C: [CH2]CN + [C]#CCc1ccccc1 | 125.7
- C-H: NCCC#CCc1cc[c]cc1 + hydrogen atom ([H]) | 113.0
- C-H: NCCC#CCc1c[c]ccc1 + hydrogen atom ([H]) | 112.6
- C-H: NCCC#CCc1[c]cccc1 + hydrogen atom ([H]) | 112.1
- C-C: [C]#CCCN + benzyl radical ([CH2]c1ccccc1) | 111.2
- N-H: [NH]CCC#CCc1ccccc1 + hydrogen atom ([H]) | 100.6
- C-H: N[CH]CC#CCc1ccccc1 + hydrogen atom ([H]) | 93.2
- C-C: [CH2]C#CCCN + phenyl radical ([c]1ccccc1) | 90.6
- C-H: NC[CH]C#CCc1ccccc1 + hydrogen atom ([H]) | 89.9
- C-N: amino radical ([NH2]) + [CH2]CC#CCc1ccccc1 | 87.7
- C-H: NCCC#C[CH]c1ccccc1 + hydrogen atom ([H]) | 78.6
- C-C: [CH2]N + [CH2]C#CCc1ccccc1 | 71.8

C#Cc1c[nH]c2cc(O)ccc12:

- C-C: [C]#C + Oc1ccc2[c]c[nH]c2c1 | 148.4
- C-H: [C]#Cc1c[nH]c2cc(O)ccc12 + hydrogen atom ([H]) | 123.9
- C-H: C#Cc1[c][nH]c2cc(O)ccc12 + hydrogen atom ([H]) | 120.3
- C-H: C#Cc1c[nH]c2[c]c(O)ccc12 + hydrogen atom ([H]) | 114.9
- C-H: C#Cc1c[nH]c2cc(O)c[c]c12 + hydrogen atom ([H]) | 114.2
- C-H: C#Cc1c[nH]c2cc(O)[c]cc12 + hydrogen atom ([H]) | 113.6
- C-O: C#Cc1c[nH]c2c[c]ccc12 + hydroxyl radical ([OH]) | 111.1
- N-H: C#CC1=C[N]c2cc(O)ccc21 + hydrogen atom ([H]) | 86.8
- O-H: C#Cc1c[nH]c2cc([O])ccc12 + hydrogen atom ([H]) | 83.4

SC1C=C(CCl)C1:

- C-H: SC1[C]=C(CCl)C1 + hydrogen atom ([H]) | 113.1
- C-C: SC1C=[C]C1 + [CH2]Cl | 102.3
- C-H: SC1[CH]C(CCl)=C1 + hydrogen atom ([H]) | 92.4
- S-H: [S]C1C=C(CCl)C1 + hydrogen atom ([H]) | 87.5
- C-H: S[C]1C=C(CCl)C1 + hydrogen atom ([H]) | 86.7
- C-H: SC1C=C([CH]Cl)C1 + hydrogen atom ([H]) | 84.5
- C-Cl: [CH2]C1=CC(S)C1 + chlorine atom ([Cl]) | 68.7
- C-S: sulfanyl radical ([SH]) + ClCC1=C[CH]C1 | 66.2

NCc1ccc2cc(S)oc2c1:

- C-H: NCc1ccc2[c]c(S)oc2c1 + hydrogen atom ([H]) | 120.4
- C-H: NCc1[c]c2oc(S)cc2cc1 + hydrogen atom ([H]) | 115.2
- C-H: NCc1c[c]c2cc(S)oc2c1 + hydrogen atom ([H]) | 113.4
- C-H: NCc1[c]cc2cc(S)oc2c1 + hydrogen atom ([H]) | 113.1
- N-H: [NH]Cc1ccc2cc(S)oc2c1 + hydrogen atom ([H]) | 99.9
- C-C: [CH2]N + Sc1cc2cc[c]cc2o1 | 95.6
- C-S: NCc1ccc2c[c]oc2c1 + sulfanyl radical ([SH]) | 94.6
- C-H: N[CH]c1ccc2cc(S)oc2c1 + hydrogen atom ([H]) | 79.3
- S-H: NCc1ccc2cc([S])oc2c1 + hydrogen atom ([H]) | 72.8
- C-N: amino radical ([NH2]) + [CH2]c1ccc2cc(S)oc2c1 | 72.4